Computed bond strengths (isolated molecules, 298.15 K, some bonds left out, machine-learned potential, ±0.02 eV)

Cc1occc1O

bond  radicals formed                      bond dissociation enthalpy (eV)
C-H   Cc1oc[c]c1O + hydrogen atom, [H]     5.199
C-C   methyl radical, [CH3] + Oc1[c]occ1   4.932
C-O   Cc1[c]cco1 + hydroxyl radical, [OH]  4.886
C-H   [CH2]c1occc1O + hydrogen atom, [H]   3.667
O-H   Cc1occc1[O] + hydrogen atom, [H]     3.368

C=CC(=C=O)CCCl

bond  radicals formed                         bond dissociation enthalpy (eV)
C-H   [CH]=CC(=C=O)CCCl + hydrogen atom, [H]  4.831
C-H   C=[C]C(=C=O)CCCl + hydrogen atom, [H]   4.556
C-C   vinyl radical, [CH]=C + O=C=[C]CCCl     4.541
C-H   C=CC(=C=O)C[CH]Cl + hydrogen atom, [H]  4.248
C-H   C=CC(=C=O)[CH]CCl + hydrogen atom, [H]  3.895
C-Cl  [CH2]CC(=C=O)C=C + chlorine atom, [Cl]  3.684
C-C   C=C[C]=C=O + [CH2]CCl                   3.681
C-C   [CH2]C(=C=O)C=C + [CH2]Cl               3.429

CC(=O)CSC(C)=O

bond  radicals formed                          bond dissociation enthalpy (eV)
C-H   [CH2]C(=O)SCC(C)=O + hydrogen atom, [H]  4.212
C-H   [CH2]C(=O)CSC(C)=O + hydrogen atom, [H]  4.158
C-H   CC(=O)[CH]SC(C)=O + hydrogen atom, [H]   3.778
C-C   CC(=O)CS[C]=O + methyl radical, [CH3]    3.691
C-C   methyl radical, [CH3] + CC(=O)SC[C]=O    3.679
C-C   acetyl radical, C[C]=O + [CH2]SC(C)=O    3.338
C-S   CC(=O)C[S] + acetyl radical, C[C]=O      3.296
C-S   [CH2]C(C)=O + CC(=O)[S]                  3.084

O=C1CC(Cl)CN1F

bond  radicals formed                         bond dissociation enthalpy (eV)
C-H   O=C1C[C](Cl)CN1F + hydrogen atom, [H]   4.193
C-H   O=C1[CH]C(Cl)CN1F + hydrogen atom, [H]  4.152
C-H   O=C1CC(Cl)[CH]N1F + hydrogen atom, [H]  4.087
C-Cl  O=C1C[CH]CN1F + chlorine atom, [Cl]     3.551
F-N   O=C1CC(Cl)C[N]1 + fluorine atom, [F]    3.005